Relaxed molecules: calculated positions (bohr); atoms in the order of the SMILES, hydrogens last

CC(=O)C[C@@H](CN)CCCO

C1: at (-6.465, -2.354, -0.785)
C2: at (-3.850, -1.269, -1.067)
O3: at (-2.685, -1.471, -3.034)
C4: at (-2.797, 0.095, 1.209)
C5: at (-0.105, 1.079, 0.935)
C6: at (0.381, 2.935, 3.107)
N7: at (2.844, 4.156, 3.227)
C8: at (1.799, -1.111, 0.890)
C9: at (4.167, -0.704, -0.715)
C10: at (3.648, -0.491, -3.536)
O11: at (2.443, -2.658, -4.528)
H12: at (-7.784, -0.882, -0.205)
H13: at (-6.462, -3.786, 0.695)
H14: at (-7.074, -3.185, -2.558)
H15: at (-2.940, -1.181, 2.832)
H16: at (-4.108, 1.645, 1.622)
H17: at (0.004, 2.119, -0.848)
H18: at (-1.049, 4.423, 3.041)
H19: at (0.101, 1.937, 4.895)
H20: at (3.226, 5.062, 1.588)
H21: at (4.225, 2.859, 3.476)
H22: at (2.358, -1.534, 2.839)
H23: at (0.877, -2.817, 0.186)
H24: at (5.183, 0.992, -0.121)
H25: at (5.438, -2.302, -0.424)
H26: at (5.439, -0.295, -4.535)
H27: at (2.534, 1.200, -3.950)
H28: at (0.658, -2.457, -4.240)

C5 [C@@H]: H17, C6, C8 clockwise seen from C4

O=C[C@@H](CCO)CC(F)(F)F

O1: at (-1.048, 3.070, 4.176)
C2: at (0.414, 1.433, 3.556)
C3: at (-0.062, -0.525, 1.527)
C4: at (-2.519, -0.048, 0.090)
C5: at (-2.306, 1.929, -1.988)
O6: at (-0.975, 4.127, -1.221)
C7: at (2.326, -0.776, -0.087)
C8: at (2.451, -3.200, -1.566)
F9: at (2.221, -5.230, -0.066)
F10: at (4.662, -3.411, -2.772)
F11: at (0.632, -3.370, -3.317)
H12: at (2.242, 1.236, 4.546)
H13: at (-0.251, -2.288, 2.606)
H14: at (-3.187, -1.803, -0.756)
H15: at (-3.937, 0.543, 1.463)
H16: at (-1.262, 1.182, -3.594)
H17: at (-4.200, 2.410, -2.659)
H18: at (-1.693, 4.697, 0.346)
H19: at (3.997, -0.765, 1.120)
H20: at (2.496, 0.793, -1.404)

C3 [C@@H]: H13, C4, C7 clockwise seen from C2

C[S@@](=O)c1ccc(N)o1

C1: at (-0.194, -1.717, 4.780)
S2: at (-2.514, 0.364, 3.427)
O3: at (-1.981, 2.895, 4.487)
C4: at (-1.409, 0.184, 0.315)
C5: at (-2.712, -0.110, -1.875)
C6: at (-0.919, 0.102, -3.882)
C7: at (1.349, 0.528, -2.736)
N8: at (3.787, 0.763, -3.616)
O9: at (1.111, 0.583, -0.201)
H10: at (1.670, -0.919, 4.451)
H11: at (-0.594, -1.796, 6.794)
H12: at (-0.369, -3.581, 3.931)
H13: at (-4.714, -0.421, -2.024)
H14: at (-1.259, -0.035, -5.881)
H15: at (4.872, 1.881, -2.521)
H16: at (3.877, 1.271, -5.446)